Geometry, computed (gas phase, Å, at the energy minimum)

**CSNC(=O)NC(F)(F)F, C3H5F3N2OS**

Rotational constants (GHz): 2.030, 0.646, 0.577

15
CSNC(=O)NC(F)(F)F C3H5F3N2OS
C 0.673 0.058 2.317
S 0.287 0.779 -1.946
H 0.569 1.049 0.511
N 0.487 0.134 0.925
C -1.515 0.755 -1.944
O 0.841 -2.093 0.542
H -1.886 -0.059 -2.560
F 0.517 1.289 2.812
C 0.679 -0.974 0.122
H -1.895 0.672 -0.929
F 1.885 -0.366 2.669
H -1.830 1.706 -2.373
N 0.657 -0.694 -1.234
H 0.743 -1.516 -1.809
F -0.211 -0.740 2.897

**CSNC(=O)N[C@H]1CO1, C4H8N2O2S**

Rotational constants (GHz): 2.201, 0.836, 0.695

17
CSNC(=O)N[C@H]1CO1 C4H8N2O2S
H 2.579 -2.263 -0.123
N -0.303 -1.954 -0.568
S 0.407 -2.268 0.919
H -0.189 -2.624 -1.312
O -0.968 -0.529 -2.200
H -1.474 1.719 -1.375
C 2.097 -1.693 0.666
H -1.039 2.327 1.661
N -0.838 0.248 -0.057
H -1.695 3.522 0.433
O 0.083 2.482 -0.146
C -0.712 -0.707 -1.028
H 2.619 -1.864 1.607
C -1.126 2.621 0.621
H 2.112 -0.630 0.433
H -0.541 0.011 0.876
C -1.011 1.601 -0.407